## Computed bonds broken and formed (isolated molecules, 298.15 K, bond dissociation enthalpies in kcal/mol, from a machine-learned potential, ±0.6 kcal/mol)

CSCOC(=O)c1cccc(Cl)c1 + [H][H] (hydrogen) → Cl (hydrogen chloride) + CSCOC(=O)c1ccccc1; broken Cl-C in CSCOC(=O)c1cccc(Cl)c1 96.5, H-H in [H][H] (hydrogen) 104.1; formed Cl-H in Cl (hydrogen chloride) 103.0, C-H in CSCOC(=O)c1ccccc1 112.4; ΔH 200.6 - 215.4 = -14.8 kcal/mol